## Geometry (calculated, isolated molecules, Å, at the energy minimum)

38
C12H20N2O3S
H 2.236 -3.582 -1.887
H 3.402 -1.784 0.289
H 2.257 -4.037 1.133
H -2.803 1.191 1.373
H -1.860 5.113 0.340
C -2.059 1.795 0.851
H 3.626 -4.010 -0.903
O -0.116 1.114 2.065
O -1.173 -0.715 -2.010
O -2.101 -0.976 -0.067
C -1.977 3.211 1.435
C 1.832 -1.021 -1.004
H -2.166 3.617 -1.874
C 3.010 -1.962 -0.717
H 1.444 -2.025 1.810
N -2.382 1.970 -0.570
N -1.234 -0.526 -0.811
H 1.650 0.042 0.844
H -0.588 3.950 -0.048
C 1.027 -0.614 0.230
H -3.540 3.757 -0.767
C 0.619 -1.781 1.141
C -0.734 1.054 1.029
H 2.206 -0.103 -1.462
H -0.220 -1.494 1.771
C -2.507 3.405 -0.862
C 1.782 -4.062 0.149
C -0.152 0.279 -0.164
H -2.954 3.497 1.825
H -1.252 3.275 2.241
H -3.201 1.448 -0.840
H 3.821 -1.716 -1.403
H 1.174 -1.487 -1.739
S 0.143 -3.317 0.315
C -1.644 4.055 0.209
H 0.152 0.994 -0.928
C 2.690 -3.445 -0.903
H 1.593 -5.108 -0.092

Structure: O=C([C@H]1CCCN1)[C@@H]([C@@H]1CCCCSC1)[N+](=O)[O-]

39
C16H19N3O
H 0.436 2.745 0.370
H 2.123 2.599 2.163
H -0.465 -1.663 -1.995
H -0.657 0.296 -3.554
H -3.128 -1.828 1.856
C 1.630 -1.366 -1.554
N -3.009 -1.012 -0.066
H -0.921 -0.924 0.152
H -1.707 1.667 1.192
H 2.549 -1.322 -2.146
O -2.527 1.047 -1.778
C 0.166 0.207 -2.847
H -1.128 0.273 2.088
C 1.071 1.870 0.437
C 3.665 -1.323 0.876
H -3.615 -0.481 -0.685
C -3.298 0.329 1.874
C 0.902 0.848 -0.533
C -1.574 0.644 -1.145
H 3.909 -2.261 0.408
C 2.807 0.651 1.467
H 1.057 0.633 -3.315
N 3.814 0.261 2.293
H -3.992 1.066 1.470
C 2.008 1.802 1.443
C -1.877 0.607 1.372
H 4.190 0.741 3.088
H 1.636 -2.340 -1.059
C 1.707 -0.279 -0.513
C -1.771 -0.249 0.063
C -0.161 1.026 -1.590
N 4.339 -0.934 1.942
H -0.224 2.080 -1.868
H -4.668 -1.265 1.204
C -3.606 -1.039 1.270
H 0.591 -1.843 -3.376
C 2.672 -0.369 0.513
C 0.422 -1.248 -2.479
H -3.367 0.354 2.961

Structure: O=C([C@H]1CCCN1)[C@@H]1CCCc2c1ccc1[nH]ncc21

42
C15H23ClO2S
H 2.810 -1.532 -4.699
H 1.683 -1.260 -1.085
H -2.767 -1.140 0.631
H 0.745 -0.932 -3.352
H -0.790 2.283 0.360
S -4.776 -0.188 1.584
O 4.245 -0.814 -1.749
H 1.346 -0.656 1.158
C 0.544 0.078 1.247
C -2.697 -0.128 3.380
H -3.543 0.042 -0.420
C -3.241 -0.158 0.607
C -1.674 0.522 2.439
C 1.732 -0.529 -3.114
H -4.780 0.011 3.933
C 4.189 -0.951 -3.159
H 4.400 0.020 -3.627
H -0.861 -1.377 1.941
H -2.918 1.821 1.286
C -1.249 1.341 0.060
C 1.870 -0.315 -1.603
H 2.682 -2.464 -3.209
C -0.474 -0.407 2.267
H -2.375 0.029 4.409
C -4.106 0.395 3.170
C 3.299 0.129 -1.288
O 0.939 1.869 -1.555
C -0.145 0.309 -0.104
H -4.128 1.483 3.216
H 4.984 -1.643 -3.427
H -2.699 -1.205 3.197
Cl -1.085 2.048 3.235
C -2.300 0.941 1.097
H -0.556 -0.651 -0.443
H 3.455 0.219 -0.214
H 3.475 1.107 -1.750
H 0.991 1.017 1.580
C 0.883 0.734 -1.130
H -0.010 -0.560 3.242
C 2.832 -1.460 -3.610
H 1.814 0.444 -3.602
H -1.741 1.527 -0.895

Structure: O=C([C@H]1CCCOC1)[C@H]1CC[C@]2(Cl)CCSC[C@@H]2C1

32
C11H18BrNO
H -3.081 -1.622 -0.338
H -3.200 0.902 1.101
C -1.636 -0.075 -0.843
Br 2.383 -2.370 2.174
H -4.337 1.840 -0.643
H -2.674 0.657 -2.618
O -0.763 1.695 0.491
C -0.582 0.597 0.002
H 0.684 0.061 2.407
C 2.954 -0.726 -0.712
H -2.112 -1.146 1.059
C -2.551 0.923 -1.570
H -1.170 -0.802 -1.508
C 0.688 -0.187 0.259
H 3.152 -0.102 2.698
H -2.122 1.922 -1.516
H 0.432 -1.250 0.303
N -3.619 0.213 0.485
H 3.634 -0.530 -1.541
H 2.761 -1.800 -0.699
C -3.891 0.861 -0.800
H 1.171 -0.294 -1.855
C 1.351 0.235 1.563
C 2.681 -0.459 1.788
H 1.540 1.311 1.523
H 4.530 -0.879 0.770
H 1.844 1.098 -1.017
C 3.614 -0.314 0.598
H -4.609 0.247 -1.344
C -2.605 -0.776 0.160
C 1.644 0.026 -0.925
H 3.889 0.745 0.545

Structure: O=C([C@H]1CCC[C@H](Br)C1)[C@@H]1CCNC1

35
C12H20N2O
H 0.612 0.619 -1.599
H -0.128 -1.719 -1.748
H 0.059 3.042 -1.775
H -1.018 -1.574 2.625
C -0.508 0.866 0.205
H 0.361 -1.583 0.697
H 0.113 2.775 0.515
H -1.772 -1.254 -1.319
H -2.132 -0.974 -3.616
H -0.259 1.378 -3.799
O 1.576 1.306 1.273
C -0.876 2.708 -1.312
H 2.297 -0.435 3.823
H 2.396 -2.388 1.496
C 2.193 -1.391 1.887
C -1.175 -0.554 -3.312
N 0.753 -1.827 3.745
C 2.125 -1.433 3.418
C -0.061 -1.083 2.789
H -0.421 -0.964 -3.982
H -1.378 0.390 0.677
H 2.954 -0.708 1.518
N -0.696 2.321 0.109
C -1.200 1.002 -3.393
C 0.783 -0.943 1.473
H -2.006 1.368 -4.027
H -2.346 1.193 -1.594
H 2.840 -2.116 3.871
C -0.407 0.406 -1.250
H -0.256 -0.092 3.204
C -1.325 1.404 -1.935
H -1.607 3.511 -1.391
C 0.719 0.490 1.004
H 0.653 -2.817 3.554
C -0.865 -0.921 -1.827

Structure: O=C([C@H]1CCNC1)[C@H]1NC[C@H]2CCC[C@@H]21

34
C12H15N3O3S
H 0.450 -4.686 -1.288
C 1.817 2.630 -0.490
C 0.327 -1.925 0.635
H -1.399 2.908 -0.442
N 1.509 -1.382 0.407
O 0.483 1.549 1.775
C 0.512 1.829 -0.638
O -2.445 0.704 1.415
C 0.070 1.288 0.684
C 1.960 -3.171 -0.968
C -1.794 -2.385 1.645
C -0.721 -1.287 1.498
H 0.580 0.998 -1.337
H -1.614 -2.901 2.586
H 2.353 2.611 -1.439
O -1.654 -0.261 -0.739
C 0.707 -3.766 -0.782
N 1.421 4.003 -0.200
C -0.155 -3.103 0.056
H -2.233 -3.093 -0.374
H 1.145 4.055 0.774
C -0.533 2.884 -1.106
H -0.346 -0.891 2.439
H -2.800 -1.972 1.679
N 2.348 -2.025 -0.415
C 0.248 4.218 -1.045
H -1.767 -4.388 0.729
H 2.466 2.232 0.285
H -0.900 2.654 -2.103
H -0.352 5.042 -0.666
S -1.398 0.128 0.622
H 2.701 -3.629 -1.609
H 0.592 4.485 -2.045
C -1.578 -3.351 0.459

Structure: O=C([C@H]1CCNC1)S(=O)(=O)[C@H]1CCc2ccnnc21